Conformers, calculated (isolated molecules, atoms numbered as in the SMILES, hydrogens last, ±0.004 eV)

CO/N=C\c1nnn(C(C)(C)C)n1:

| conformer | shape | ΔE (eV) |
| --- | --- | --- |
| 1 | C1-O2-N3-C4 -180°; N3-C4-C5-N6 180°; N7-N8-C9-C10 -121° | 0.000 |
| 2 | C1-O2-N3-C4 -180°; N3-C4-C5-N6 178°; N7-N8-C9-C10 -175° | 0.021 |
| 3 | C1-O2-N3-C4 180°; N3-C4-C5-N6 0°; N7-N8-C9-C10 -122° | 0.050 |
| 4 | C1-O2-N3-C4 -178°; N3-C4-C5-N6 -2°; N7-N8-C9-C10 180° | 0.069 |

NCC(=O)NCS:

| conformer | shape | ΔE (eV) |
| --- | --- | --- |
| 1 | H8-N1-C2-C3 87°; N1-C2-C3-O4 -170°; C2-C3-N5-C6 171°; C3-N5-C6-S7 -74°; N5-C6-S7-H15 69° | 0.000 |
| 2 | H8-N1-C2-C3 -87°; N1-C2-C3-O4 162°; C2-C3-N5-C6 177°; C3-N5-C6-S7 -76°; N5-C6-S7-H15 70° | 0.002 |
| 3 | H8-N1-C2-C3 155°; N1-C2-C3-O4 163°; C2-C3-N5-C6 175°; C3-N5-C6-S7 -89°; N5-C6-S7-H15 -78°; hydrogen bond N5-H···N1 2.17 Å | 0.065 |
| 4 | H8-N1-C2-C3 63°; N1-C2-C3-O4 12°; C2-C3-N5-C6 -170°; C3-N5-C6-S7 74°; N5-C6-S7-H15 -70° | 0.088 |
| 5 | H8-N1-C2-C3 64°; N1-C2-C3-O4 -177°; C2-C3-N5-C6 -173°; C3-N5-C6-S7 75°; N5-C6-S7-H15 -70° | 0.135 |

Cc1ccc(C2CCC2)cc1:

| conformer | shape | ΔE (eV) |
| --- | --- | --- |
| 1 | C4-C5-C6-C7 -127° | 0.000 |
| 2 | C4-C5-C6-C7 -83° | 0.068 |

COCCC(C)(C)C:

| conformer | shape | ΔE (eV) |
| --- | --- | --- |
| 1 | C1-O2-C3-C4 -180°; O2-C3-C4-C5 -180°; C3-C4-C5-C6 -61° | 0.000 |
| 2 | C1-O2-C3-C4 178°; O2-C3-C4-C5 -81°; C3-C4-C5-C6 176° | 0.018 |
| 3 | C1-O2-C3-C4 -70°; O2-C3-C4-C5 -61°; C3-C4-C5-C6 -48° | 0.047 |
| 4 | C1-O2-C3-C4 -80°; O2-C3-C4-C5 -176°; C3-C4-C5-C6 60° | 0.059 |

C=C(c1nccc(B(O)OC(C)=O)c1OCC)C(C)C:

| conformer | shape | ΔE (eV) |
| --- | --- | --- |
| 1 | C1-C2-C3-N4 -138°; C6-C7-B8-O9 28°; C7-B8-O9-H25 -178°; C7-B8-O10-C11 178°; B8-O10-C11-C12 -179°; hydrogen bond O9-H···O13 1.86 Å | 0.000 |
| 2 | C1-C2-C3-N4 139°; C6-C7-B8-O9 25°; C7-B8-O9-H25 -178°; C7-B8-O10-C11 179°; B8-O10-C11-C12 180°; hydrogen bond O9-H···O13 1.85 Å | 0.066 |
| 3 | C1-C2-C3-N4 -143°; C6-C7-B8-O9 174°; C7-B8-O9-H25 -1°; C7-B8-O10-C11 161°; B8-O10-C11-C12 147° | 0.127 |
| 4 | C1-C2-C3-N4 -132°; C6-C7-B8-O9 171°; C7-B8-O9-H25 1°; C7-B8-O10-C11 -178°; B8-O10-C11-C12 53° | 0.178 |
| 5 | C1-C2-C3-N4 -51°; C6-C7-B8-O9 180°; C7-B8-O9-H25 2°; C7-B8-O10-C11 -71°; B8-O10-C11-C12 175° | 0.188 |

CNc1c(B(O)O)c2c(c(NO)c1C(N)=O)OC[C@H]2OC:

| conformer | shape | ΔE (eV) |
| --- | --- | --- |
| 1 | C1-N2-C3-C4 -84°; C3-C4-B5-O6 -12°; C4-B5-O6-H26 5°; C4-B5-O7-H27 179°; C9-C10-N11-O12 -86°; hydrogen bond N2-H···O16 2.12 Å; hydrogen bond N15-H···O12 2.16 Å | 0.000 |
| 2 | C1-N2-C3-C4 -105°; C3-C4-B5-O6 132°; C4-B5-O6-H26 175°; C4-B5-O7-H27 -13°; C9-C10-N11-O12 -140°; hydrogen bond O12-H···O16 1.87 Å | 0.170 |
| 3 | C1-N2-C3-C4 -102°; C3-C4-B5-O6 -19°; C4-B5-O6-H26 180°; C4-B5-O7-H27 178°; C9-C10-N11-O12 -142°; hydrogen bond N2-H···O6 1.94 Å; hydrogen bond O12-H···O16 1.85 Å | 0.199 |
| 4 | C1-N2-C3-C4 -110°; C3-C4-B5-O6 -159°; C4-B5-O6-H26 -174°; C4-B5-O7-H27 7°; C9-C10-N11-O12 -141°; hydrogen bond O12-H···O16 1.93 Å | 0.263 |
| 5 | C1-N2-C3-C4 146°; C3-C4-B5-O6 -25°; C4-B5-O6-H26 177°; C4-B5-O7-H27 175°; C9-C10-N11-O12 123°; hydrogen bond N2-H···O6 1.92 Å | 0.415 |